## Calculated geometry (gas phase, Å, at the energy minimum)

19
C5H9NO3S
H -0.974 0.557 0.521
S 1.106 1.406 -0.261
H -0.200 2.719 1.222
H -0.885 -2.704 -1.886
H 0.960 -1.135 -1.019
H -0.965 0.828 -1.241
C -0.945 -1.615 -1.767
H 0.507 -2.101 2.462
N 0.579 -1.565 1.616
C -0.202 -1.925 0.582
C -0.400 0.429 -0.396
C 0.319 2.917 0.286
O -0.970 -2.873 0.598
H 1.105 3.651 0.439
O 1.865 0.878 0.912
C -0.074 -1.041 -0.661
O -1.636 -0.936 -2.485
H -0.371 3.260 -0.484
H 1.179 -0.750 1.564
SMILES: C[S@@](=O)C[C@H](C=O)C(N)=O

19
C5H7F3O3S
H 0.595 -2.512 -1.360
F -1.267 1.264 -1.595
H -1.346 1.136 2.437
O -1.208 -0.026 0.216
C 0.012 0.463 0.804
O 0.584 1.131 3.030
H 0.573 -1.621 1.013
C 1.031 -0.651 0.823
H 0.416 1.292 0.210
C 0.839 -1.535 -1.774
F -2.190 1.976 0.203
H 1.748 -0.431 1.613
C -0.283 0.953 2.216
H 1.336 -1.652 -2.734
F -3.047 0.304 -0.859
C -1.912 0.870 -0.498
H -0.048 -0.920 -1.881
S 2.027 -0.723 -0.700
O 2.141 0.682 -1.164
SMILES: C[S@@](=O)C[C@H](C=O)OC(F)(F)F

18
C4H10O2SSi
H 0.646 2.671 -1.744
S 0.846 0.228 1.993
H -0.657 -1.626 2.211
H -0.290 -1.567 -1.900
C 0.406 -1.511 2.008
H 0.670 -1.954 1.051
Si -0.236 1.525 -2.023
O 2.205 0.303 1.399
H -0.214 1.872 0.740
O -1.688 -1.404 -0.468
C -0.301 0.786 0.696
C 0.059 0.228 -0.673
H 1.000 -1.966 2.797
H 0.067 0.952 -3.347
H -1.646 1.953 -1.973
H -1.313 0.502 0.987
C -0.691 -1.014 -1.032
H 1.137 0.022 -0.723
SMILES: C[S@@](=O)C[C@H]([SiH3])C=O

17
C5H7F3OS
H 0.508 0.964 3.350
H 0.176 1.166 -0.658
C 0.615 0.176 -0.769
H -0.763 1.208 2.136
C -1.584 -0.560 0.265
H 1.674 0.222 -0.524
C -0.102 -0.818 0.129
F -0.757 -0.360 -2.617
H 0.058 -1.845 -0.204
H 0.941 1.545 1.735
O -2.087 0.524 0.093
C 0.512 -0.209 -2.221
F 1.135 -1.373 -2.464
H -2.174 -1.419 0.620
F 1.074 0.711 -3.008
S 0.506 -0.831 1.843
C 0.268 0.898 2.292
SMILES: CS[C@@H](C=O)CC(F)(F)F

19
C6H10O2S
H 0.249 -2.296 -1.617
O -1.497 1.825 1.417
H 1.509 -3.436 -1.119
O 2.108 0.760 -0.576
C -0.619 0.090 -0.114
C 1.845 0.229 0.479
H -2.518 3.058 0.018
H 0.261 -0.199 1.835
H -0.154 2.245 -0.163
H -0.339 -0.041 -1.159
C -0.921 1.540 0.136
C 0.506 -0.389 0.788
H -1.508 -0.509 0.087
S 0.805 -2.182 0.736
C -2.293 2.024 0.245
C 1.148 -2.415 -1.018
H -3.108 1.321 0.126
H 2.608 0.106 1.263
H 1.919 -1.730 -1.363
SMILES: CS[C@@H](C=O)C[C@H]1CO1

23
C9H11NOS
C 0.676 -0.253 1.867
H 0.510 -0.604 -1.783
C 0.732 -2.955 1.656
H -1.145 0.914 0.289
H 0.768 -4.035 1.596
C -1.658 2.405 -2.079
C -0.013 -2.228 0.737
S -0.882 0.953 -2.813
O 1.045 2.158 -0.253
H -1.698 -0.568 -0.501
C 1.109 1.335 -1.135
H -2.125 2.938 -2.904
H 0.694 0.821 1.985
C -0.050 -0.839 0.835
N 1.432 -2.400 2.649
H 1.932 1.345 -1.868
C 0.042 0.300 -1.387
H -0.920 3.050 -1.607
C 1.391 -1.068 2.737
H -0.564 -2.743 -0.039
H 1.962 -0.630 3.545
H -2.423 2.123 -1.360
C -0.817 -0.019 -0.167
SMILES: CS[C@@H](C=O)Cc1ccncc1